Electron affinities of radicals, calculated (isolated molecules, 298.15 K, from a machine-learned potential, ±2 kJ/mol)

radical                 anion                    electron affinity (kJ/mol)
[NH]c1ccc(COC(=O)O)cc1  [NH-]c1ccc(COC(=O)O)cc1  197
O=C(O)OC[S]             O=C(O)OC[S-]             249
NCOC([O])=O             NCOC(=O)[O-]             354
[O]C(=O)OCC1CCC1        O=C([O-])OCC1CCC1        355
Nc1ccc(COC([O])=O)cc1   Nc1ccc(COC(=O)[O-])cc1   355
[O]C(=O)OCCc1ccccc1     O=C([O-])OCCc1ccccc1     366
[O]C(=O)OCCCl           O=C([O-])OCCCl           387
[O]C(=O)OCS             O=C([O-])OCS             390
[O]C(=O)OCOc1ccccc1     O=C([O-])OCOc1ccccc1     392
[O]C(=O)OCO             O=C([O-])OCO             393
[O]C(=O)OCF             O=C([O-])OCF             396
[O]C(=O)OCC(F)F         O=C([O-])OCC(F)F         401
[O]C(=O)OCC(F)(F)F      O=C([O-])OCC(F)(F)F      406
[O]C(=O)OCOC(F)(F)F     O=C([O-])OCOC(F)(F)F     416